## Conformers of CS(=O)(=O)C#C[C@@H]1[C@@H]2CCSC[C@@H]12 (calculated, gas phase, atoms numbered as in the SMILES, hydrogens last, from a machine-learned potential, ±0.1 kcal/mol)

| conformer | shape | relative energy (kcal/mol) |
| --- | --- | --- |
| 1 | C7 on C8 equatorial; C7 on C13 equatorial | 0.00 |
| 2 | C7 on C8 equatorial; C7 on C13 equatorial | 0.13 |
| 3 | C7 on C8 equatorial; C7 on C13 equatorial | 0.16 |
| 4 | differs in other angles | 1.24 |
| 5 | differs in other angles | 1.26 |